# Conformers, calculated (gas phase, atoms numbered as in the SMILES, hydrogens last, ±0.004 eV)

## CC(C)(C)O[C@](O)(Cl)c1cc2c(Cl)c3c(cc2cc1O)CCCC3

| conformer | shape | relative energy (eV) |
| --- | --- | --- |
| 1 | C1-C2-O5-C6 -41°; C2-O5-C6-O7 -49°; O5-C6-O7-H34 -63°; O5-C6-C9-C10 -144°; C18-C19-O20-H38 171°; hydrogen bond O20-H···O5 1.86 Å | 0.000 |
| 2 | C1-C2-O5-C6 -158°; C2-O5-C6-O7 -49°; O5-C6-O7-H34 -64°; O5-C6-C9-C10 -144°; C18-C19-O20-H38 171°; hydrogen bond O20-H···O5 1.86 Å | 0.000 |
| 3 | C1-C2-O5-C6 84°; C2-O5-C6-O7 -49°; O5-C6-O7-H34 -64°; O5-C6-C9-C10 -144°; C18-C19-O20-H38 171°; hydrogen bond O20-H···O5 1.87 Å | 0.091 |
| 4 | C1-C2-O5-C6 99°; C2-O5-C6-O7 61°; O5-C6-O7-H34 -91°; O5-C6-C9-C10 -140°; C18-C19-O20-H38 165°; hydrogen bond O20-H···O5 1.84 Å | 0.094 |

## CC(C)(C)O[C@H](c1ncno1)n1nnc2ccncc21

| conformer | shape | relative energy (eV) |
| --- | --- | --- |
| 1 | C1-C2-O5-C6 -54°; C2-O5-C6-C7 -149°; O5-C6-C7-N8 -92°; O5-C6-N12-N13 -129° | 0.000 |
| 2 | C1-C2-O5-C6 165°; C2-O5-C6-C7 -162°; O5-C6-C7-N8 -99°; O5-C6-N12-N13 -120° | 0.004 |
| 3 | C1-C2-O5-C6 70°; C2-O5-C6-C7 -147°; O5-C6-C7-N8 111°; O5-C6-N12-N13 -133° | 0.011 |
| 4 | C1-C2-O5-C6 174°; C2-O5-C6-C7 -98°; O5-C6-C7-N8 -41°; O5-C6-N12-N13 -118° | 0.093 |
| 5 | C1-C2-O5-C6 -53°; C2-O5-C6-C7 -151°; O5-C6-C7-N8 134°; O5-C6-N12-N13 41° | 0.193 |

## CC(C)(C)O[C@]12CCSCC[C@H]1SCC2

| conformer | shape | relative energy (eV) |
| --- | --- | --- |
| 1 | C1-C2-O5-C6 163°; C2-O5-C6-C7 -77° | 0.000 |
| 2 | C1-C2-O5-C6 162°; C2-O5-C6-C7 -83° | 0.041 |
| 3 | C1-C2-O5-C6 -173°; C2-O5-C6-C7 -151° | 0.065 |
| 4 | C1-C2-O5-C6 -158°; C2-O5-C6-C7 -57° | 0.066 |
| 5 | C1-C2-O5-C6 45°; C2-O5-C6-C7 166° | 0.093 |

## CC(C)(C)O[C@]12CCSCC[C@@H]1SCC2

| conformer | shape | relative energy (eV) |
| --- | --- | --- |
| 1 | C1-C2-O5-C6 -159°; C2-O5-C6-C7 -58° | 0.000 |
| 2 | C1-C2-O5-C6 -93°; C2-O5-C6-C7 -79° | 0.029 |
| 3 | C1-C2-O5-C6 42°; C2-O5-C6-C7 -75° | 0.036 |
| 4 | C1-C2-O5-C6 39°; C2-O5-C6-C7 -72° | 0.076 |
| 5 | C1-C2-O5-C6 176°; C2-O5-C6-C7 -149° | 0.092 |

## CC(C)(C)O[C@H]1C[C@H](CN)NCC[C@](Cl)(OC(F)(F)F)C1

| conformer | shape | relative energy (eV) |
| --- | --- | --- |
| 1 | C1-C2-O5-C6 66°; C2-O5-C6-C7 106°; C7-C8-C9-N10 178°; C8-C9-N10-H37 -73°; C13-C14-O16-C17 39°; hydrogen bond N11-H···N10 2.26 Å | 0.000 |
| 2 | C1-C2-O5-C6 177°; C2-O5-C6-C7 113°; C7-C8-C9-N10 -178°; C8-C9-N10-H37 171°; C13-C14-O16-C17 71° | 0.029 |
| 3 | C1-C2-O5-C6 -180°; C2-O5-C6-C7 110°; C7-C8-C9-N10 63°; C8-C9-N10-H37 71°; C13-C14-O16-C17 -168° | 0.079 |
| 4 | C1-C2-O5-C6 -58°; C2-O5-C6-C7 106°; C7-C8-C9-N10 56°; C8-C9-N10-H37 57°; C13-C14-O16-C17 40° | 0.113 |
| 5 | C1-C2-O5-C6 -88°; C2-O5-C6-C7 78°; C7-C8-C9-N10 178°; C8-C9-N10-H37 -73°; C13-C14-O16-C17 -170°; hydrogen bond N11-H···N10 2.26 Å | 0.124 |

## CC(C)(C)O[C@H]1C[C@H](CN)NCC[C@@](Cl)(OC(F)(F)F)C1

| conformer | shape | relative energy (eV) |
| --- | --- | --- |
| 1 | C1-C2-O5-C6 178°; C2-O5-C6-C7 134°; C7-C8-C9-N10 -179°; C8-C9-N10-H37 -75°; C13-C14-O16-C17 165°; hydrogen bond N11-H···N10 2.23 Å | 0.000 |
| 2 | C1-C2-O5-C6 -58°; C2-O5-C6-C7 110°; C7-C8-C9-N10 -66°; C8-C9-N10-H37 84°; C13-C14-O16-C17 -39° | 0.060 |
| 3 | C1-C2-O5-C6 62°; C2-O5-C6-C7 115°; C7-C8-C9-N10 -62°; C8-C9-N10-H37 169°; C13-C14-O16-C17 -40° | 0.083 |
| 4 | C1-C2-O5-C6 63°; C2-O5-C6-C7 114°; C7-C8-C9-N10 63°; C8-C9-N10-H37 68°; C13-C14-O16-C17 -77° | 0.101 |
| 5 | C1-C2-O5-C6 61°; C2-O5-C6-C7 117°; C7-C8-C9-N10 63°; C8-C9-N10-H37 54°; C13-C14-O16-C17 168° | 0.107 |